# Proton affinities, calculated (isolated molecules, 298.15 K, from a machine-learned potential, ±0.019 eV)

## ONc1nn[nH]n1

| ion formed | atom | proton affinity (eV) |
| --- | --- | --- |
| ONc1n[nH]n[nH+]1 | N | 8.979 |
| ONc1nn[nH][nH+]1 | N | 8.440 |
| O[NH2+]c1nn[nH]n1 | N | 8.259 |
| ONc1n[nH][nH+]n1 | N | 8.178 |
| [OH2+]Nc1nn[nH]n1 | O | 7.422 |

## ONc1nncnc1O

| ion formed | atom | proton affinity (eV) |
| --- | --- | --- |
| ONc1n[nH+]cnc1O | N | 9.481 |
| ONc1[nH+]ncnc1O | N | 9.474 |
| ONc1nnc[nH+]c1O | N | 8.846 |
| O[NH2+]c1nncnc1O | N | 8.445 |
| ONc1nncnc1[OH2+] | O | 7.398 |

## ONc1nncs1

| ion formed | atom | proton affinity (eV) |
| --- | --- | --- |
| ONc1[nH+]ncs1 | N | 9.384 |
| ONc1n[nH+]cs1 | N | 9.335 |
| O[NH2+]c1nncs1 | N | 8.199 |

## ONc1nnn[nH]1

| ion formed | atom | proton affinity (eV) |
| --- | --- | --- |
| ONc1[nH]nn[nH+]1 | N | 9.011 |
| ONc1n[nH+]n[nH]1 | N | 8.987 |
| ONc1nn[nH+][nH]1 | N | 8.448 |
| O[NH2+]c1nnn[nH]1 | N | 7.648 |

## ONc1nnns1

| ion formed | atom | proton affinity (eV) |
| --- | --- | --- |
| ONc1[nH+]nns1 | N | 8.854 |
| ONc1n[nH+]ns1 | N | 8.810 |
| ONc1nn[nH+]s1 | N | 8.633 |
| O[NH2+]c1nnns1 | N | 7.690 |

## ONc1nnsc1Cl

| ion formed | atom | proton affinity (eV) |
| --- | --- | --- |
| ONc1[nH+]nsc1Cl | N | 9.053 |
| ONc1n[nH+]sc1Cl | N | 8.696 |
| O[NH2+]c1nnsc1Cl | N | 8.410 |